**Electron affinities of radicals, computed (gas phase, 298.15 K, ±0.019 eV)**

radical,anion,electron affinity (eV)
C[N]c1cnn[nH]1,C[N-]c1cnn[nH]1,1.915
CNC1=CN=N[N]1,CNc1cnn[n-]1,2.525
C[N]c1cnnn1C#N,C[N-]c1cnnn1C#N,2.816